Relaxed molecules: calculated positions (Å); atoms in the order of the SMILES, hydrogens last

C=CCS/C=C/c1ccc(Cl)cc1

Double bonds: C1=C2, C5=C6
Aromatic bonds: C7:C8, C7:C13, C8:C9, C9:C10, C10:C12, C12:C13

Angles: C1–C2–C3 123°, C2–C3–S4 112°, C3–S4–C5 100°, S4–C5–C6 122°, C5–C6–C7 125°, C6–C7–C8 119°, C6–C7–C13 123°, C8–C7–C13 118°, C7–C8–C9 121°, C8–C9–C10 119°, C9–C10–Cl11 120°, C9–C10–C12 121°, Cl11–C10–C12 120°, C10–C12–C13 119°, C7–C13–C12 121°

C5=C6 E: S4 and C7 on opposite sides

Positions:
C1 0.414 2.038 -3.249
C2 -0.649 1.291 -3.542
C3 -0.609 -0.197 -3.633
S4 -1.636 -0.993 -2.358
C5 -0.786 -0.481 -0.925
C6 -0.767 -1.211 0.201
C7 -0.165 -0.793 1.467
C8 0.049 -1.751 2.463
C9 0.644 -1.418 3.673
C10 1.031 -0.104 3.895
Cl11 1.775 0.326 5.397
C12 0.820 0.874 2.930
C13 0.220 0.527 1.729
H14 1.385 1.590 -3.078
H15 0.344 3.115 -3.185
H16 -1.615 1.756 -3.700
H17 -1.042 -0.545 -4.572
H18 0.409 -0.575 -3.562
H19 -0.320 0.496 -0.981
H20 -1.214 -2.199 0.188
H21 -0.249 -2.775 2.285
H22 0.808 -2.164 4.436
H23 1.114 1.894 3.127
H24 0.036 1.300 0.996

C#CC[C@@H]1CC[C@H](S(C)(=O)=O)C1=O

Double bonds: S8=O10, S8=O11, C12=O13
Triple bond: C1#C2

Angles: C1–C2–C3 178°, C2–C3–C4 112°, C3–C4–C5 116°, C3–C4–C12 112°, C5–C4–C12 105°, C4–C5–C6 104°, C5–C6–C7 105°, C6–C7–S8 110°, C6–C7–C12 105°, S8–C7–C12 109°, C7–S8–C9 104°, C7–S8–O10 107°, C7–S8–O11 108°, C9–S8–O10 109°, C9–S8–O11 109°, O10–S8–O11 120°, C4–C12–C7 109°, C4–C12–O13 126°, C7–C12–O13 125°

C7 [C@H]: H22, S8, C12 anticlockwise seen from C6

Positions:
C1 -2.671 -3.645 0.499
C2 -2.396 -2.475 0.416
C3 -2.027 -1.066 0.288
C4 -0.782 -0.889 -0.576
C5 0.514 -1.476 -0.019
C6 1.625 -0.639 -0.670
C7 1.050 0.779 -0.745
S8 1.450 1.680 0.754
C9 0.843 3.304 0.441
O10 0.677 1.101 1.818
O11 2.877 1.738 0.862
C12 -0.467 0.576 -0.814
O13 -1.271 1.450 -1.024
H14 -2.926 -4.671 0.582
H15 -1.832 -0.645 1.276
H16 -2.851 -0.502 -0.149
H17 -0.973 -1.311 -1.570
H18 0.536 -1.343 1.062
H19 0.615 -2.536 -0.235
H20 1.815 -0.985 -1.686
H21 2.566 -0.673 -0.125
H22 1.416 1.381 -1.576
H23 0.999 3.853 1.367
H24 -0.212 3.247 0.189
H25 1.423 3.745 -0.366